Computed enthalpies of isomers (gas phase, 298.15 K, machine-learned potential, ±0.2 kcal/mol):

C5H6F2N2O:

isomer: relative enthalpy (kcal/mol)
- N#CC/C(CC(F)F)=N/O: 0.0
- N#CC/C(CC(F)F)=N\O: 1.1

C10H8FNO3:

- O=C1NC(=O)[C@H](Oc2ccccc2)[C@H]1F: 0.0
- O=C1NC(=O)[C@@H](F)[C@H]1Oc1ccccc1: 2.7

C14H15ClO:

- CC(=O)C/C=C/[C@H]1C[C@H]1c1ccc(Cl)cc1: 0.0
- CC(=O)C/C=C\[C@H]1C[C@@H]1c1ccc(Cl)cc1: 0.5
- CC(=O)C/C=C\[C@H]1C[C@H]1c1ccc(Cl)cc1: 1.1
- CC(=O)C/C=C/[C@H]1C[C@@H]1c1ccc(Cl)cc1: 1.2

C6H11NO2S:

- CC(=O)N[C@H]1C[C@@H](S)CO1: 0.0
- CC(=O)N[C@H]1C[C@H](S)CO1: 0.6

C10H9NO3:

- C=C(O)/C=C/c1ccc([N+](=O)[O-])cc1: 0.0
- C=C(O)/C=C\c1ccc([N+](=O)[O-])cc1: 5.3

C4H5FOS:

- O=C(/C=C\S)CF: 0.0
- O=C(/C=C/S)CF: 1.8

C18H26ClN3OS:

- Nc1nc(Cl)cc2c1[C@H](S[C@@]13CCCCN[C@@H]1OCC3)CCCC2: 0.0
- Nc1nc(Cl)cc2c1[C@H](S[C@]13CCCCN[C@@H]1OCC3)CCCC2: 1.4
- Nc1nc(Cl)cc2c1[C@H](S[C@@]13CCCCN[C@H]1OCC3)CCCC2: 1.6
- Nc1nc(Cl)cc2c1[C@H](S[C@]13CCCCN[C@H]1OCC3)CCCC2: 4.0

C13H13F3OS:

- C[S@](=O)/C(=C/c1ccc(C(F)(F)F)cc1)C1CC1: 0.0
- C[S@](=O)/C(=C\c1ccc(C(F)(F)F)cc1)C1CC1: 3.8